Geometry, computed (isolated molecules, Å, at the energy minimum)

23
C9H11FOSi
C -1.9442 -1.9701 -0.5190
H 0.7372 1.7672 -1.7784
H 2.4340 0.5154 -0.3778
H 0.8174 0.0809 2.8475
H -3.0056 -1.0884 1.1124
C 0.9886 1.9482 0.3403
C 0.1098 1.7590 -0.8857
C -1.0010 -1.8320 -1.5194
H 2.9179 1.4711 1.0417
H 2.8497 -1.0652 2.2436
H -0.5762 2.6027 -0.9292
C -2.2593 -0.9379 0.3469
Si 1.6061 -0.4610 1.7266
H 0.3942 -0.4869 -2.4272
H 0.8309 -1.4964 1.0200
C -1.5959 0.2735 0.2013
O 0.7814 2.8476 1.1260
F -2.5803 -3.1445 -0.3852
C -0.3478 -0.6107 -1.6493
H -0.7895 -2.6628 -2.1758
C -0.6339 0.4513 -0.7953
H -1.8233 1.0912 0.8733
C 2.0899 0.9480 0.5630

Structure: O=C(C[SiH3])Cc1ccc(F)cc1